Proton affinities of C#CCCOCOCCC#C, calculated (isolated molecules, 298.15 K, ±0.5 kcal/mol)

| ion formed | atom | proton affinity (kcal/mol) |
| --- | --- | --- |
| C#CCCOC[OH+]CCC#C | O | 197.8 |